Conformers, calculated (isolated molecules, atoms numbered as in the SMILES, hydrogens last, ±0.4 kJ/mol)

O=C(Nc1cnc(Oc2ccccc2Cl)c(Cl)c1)c1nnn[nH]1

| conformer | shape | relative energy (kJ/mol) |
| --- | --- | --- |
| 1 | O1-C2-N3-C4 0°; C2-N3-C4-C5 178°; N6-C7-O8-C9 -11°; C7-O8-C9-C10 110°; O1-C2-C19-N20 180° | 0.0 |
| 2 | O1-C2-N3-C4 -1°; C2-N3-C4-C5 -175°; N6-C7-O8-C9 -9°; C7-O8-C9-C10 109°; O1-C2-C19-N20 -180° | 0.0 |
| 3 | O1-C2-N3-C4 1°; C2-N3-C4-C5 -4°; N6-C7-O8-C9 10°; C7-O8-C9-C10 -110°; O1-C2-C19-N20 179° | 2.7 |
| 4 | O1-C2-N3-C4 -1°; C2-N3-C4-C5 7°; N6-C7-O8-C9 12°; C7-O8-C9-C10 -109°; O1-C2-C19-N20 -180° | 2.7 |

CC(=O)/C=C\O[Si](C)(C)C

| conformer | shape | relative energy (kJ/mol) |
| --- | --- | --- |
| 1 | C1-C2-C4-C5 0°; C4-C5-O6-Si7 180°; C5-O6-Si7-C8 180° | 0.0 |
| 2 | C1-C2-C4-C5 0°; C4-C5-O6-Si7 174°; C5-O6-Si7-C8 58° | 0.1 |
| 3 | C1-C2-C4-C5 -1°; C4-C5-O6-Si7 166°; C5-O6-Si7-C8 -72° | 0.4 |
| 4 | C1-C2-C4-C5 -174°; C4-C5-O6-Si7 -174°; C5-O6-Si7-C8 69° | 11.1 |
| 5 | C1-C2-C4-C5 177°; C4-C5-O6-Si7 156°; C5-O6-Si7-C8 -84° | 11.2 |

C=C[C@@H](O)S/C=C/c1ccc(C(F)(F)F)cc1

| conformer | shape | relative energy (kJ/mol) |
| --- | --- | --- |
| 1 | C1-C2-C3-O4 -6°; C2-C3-O4-H22 171°; C2-C3-S5-C6 -61°; C3-S5-C6-C7 -164°; C6-C7-C8-C9 10° | 0.0 |
| 2 | C1-C2-C3-O4 2°; C2-C3-O4-H22 66°; C2-C3-S5-C6 172°; C3-S5-C6-C7 -159°; C6-C7-C8-C9 -168° | 1.4 |
| 3 | C1-C2-C3-O4 124°; C2-C3-O4-H22 175°; C2-C3-S5-C6 -63°; C3-S5-C6-C7 154°; C6-C7-C8-C9 170° | 5.7 |
| 4 | C1-C2-C3-O4 119°; C2-C3-O4-H22 63°; C2-C3-S5-C6 178°; C3-S5-C6-C7 -158°; C6-C7-C8-C9 10° | 5.8 |
| 5 | C1-C2-C3-O4 -144°; C2-C3-O4-H22 178°; C2-C3-S5-C6 -63°; C3-S5-C6-C7 -166°; C6-C7-C8-C9 16° | 6.8 |

CCc1ccc2cccc(C(C)(C)C)c2c1

| conformer | shape | relative energy (kJ/mol) |
| --- | --- | --- |
| 1 | C1-C2-C3-C4 75°; C9-C10-C11-C12 0° | 0.0 |
| 2 | C1-C2-C3-C4 81°; C9-C10-C11-C12 -117° | 0.2 |
| 3 | C1-C2-C3-C4 169°; C9-C10-C11-C12 0° | 1.8 |